Computed enthalpies of homolysis of CC(CCCO)c1ccccc1 (gas phase, 298.15 K, ±0.02 eV)

bond: radicals formed; enthalpy of homolysis (eV)
C-C: [CH3] (methyl radical) + OCCC[CH]c1ccccc1; 3.351
C-C: C[CH]c1ccccc1 + [CH2]CCO; 3.326
C-C: [CH2]C(C)c1ccccc1 + [CH2]CO; 3.898
C-C: [CH2]CC(C)c1ccccc1 + [CH2]O; 3.751
C-O: [CH2]CCC(C)c1ccccc1 + [OH] (hydroxyl radical); 4.077
C-C: C[CH]CCCO + [c]1ccccc1 (phenyl radical); 4.399
C-H: [CH2]C(CCCO)c1ccccc1 + [H] (hydrogen atom); 4.410
C-H: C[C](CCCO)c1ccccc1 + [H] (hydrogen atom); 3.748
C-H: CC([CH]CCO)c1ccccc1 + [H] (hydrogen atom); 4.249
C-H: CC(C[CH]CO)c1ccccc1 + [H] (hydrogen atom); 4.311
C-H: CC(CC[CH]O)c1ccccc1 + [H] (hydrogen atom); 4.115
O-H: CC(CCC[O])c1ccccc1 + [H] (hydrogen atom); 4.531
C-H: CC(CCCO)c1[c]cccc1 + [H] (hydrogen atom); 4.864
C-H: CC(CCCO)c1c[c]ccc1 + [H] (hydrogen atom); 4.868
C-H: CC(CCCO)c1cc[c]cc1 + [H] (hydrogen atom); 4.904